**Calculated geometry (gas phase, Å, at the energy minimum)**

22
C7H10F2O3
O -0.373 -0.928 2.002
C 3.040 1.897 -0.807
C 1.642 1.467 -1.161
H -2.456 -3.173 0.347
H -4.018 -2.399 0.933
H -2.798 -0.229 1.290
C -3.029 -2.271 0.515
H -0.823 0.304 -1.097
H -0.736 1.192 0.416
C 1.116 0.404 -0.221
H -0.454 -1.835 0.139
C -2.321 -1.013 0.712
H 0.990 2.340 -1.168
F 3.014 2.598 0.356
O -2.945 -1.300 -0.540
H 1.643 1.049 -2.170
H 3.738 1.073 -0.689
H 0.589 -0.928 1.963
O 1.874 -0.329 0.382
C -0.823 -0.947 0.663
F 3.512 2.735 -1.768
C -0.380 0.293 -0.098
SMILES: O=C(CC(F)F)C[C@@H](O)[C@@H]1CO1

31
C12H16N2S
H 1.810 2.754 2.093
H 2.124 1.726 -0.721
S -0.212 -4.904 -1.585
C -0.691 1.735 -0.970
H -0.769 2.770 -0.642
H 0.953 0.484 1.804
C -0.393 -0.645 -0.189
H -1.491 0.482 2.133
H -0.280 -1.346 1.851
H 0.827 3.348 0.766
H -0.489 -0.338 -2.325
C -0.456 0.821 0.233
H 2.131 -0.002 -0.364
H -1.627 1.476 -1.465
C -0.300 -1.645 0.812
C 0.868 1.182 0.965
C -1.651 0.993 1.184
N -0.306 -4.193 -3.146
C -0.236 -2.992 0.527
H -1.828 2.046 1.396
H -2.554 0.586 0.728
H 0.110 1.674 -1.705
H 3.005 1.124 0.673
H -0.169 -3.722 1.321
N -0.373 -2.927 -3.102
C -0.265 -3.381 -0.819
C 2.099 0.990 0.083
C 0.879 2.592 1.550
C -0.356 -2.409 -1.820
C -0.420 -1.043 -1.512
H 0.059 2.763 2.245
SMILES: CC(C)C(C)(C)c1ccc2snnc2c1

15
C4H9NO
H 1.172 -1.679 1.202
H -2.411 1.521 -1.018
H 3.114 1.233 -0.703
C 2.386 0.873 0.015
H -1.174 -1.284 0.865
H -1.997 -0.021 -1.800
C -2.121 0.490 -0.840
C -0.469 -0.793 0.183
N 1.879 -0.277 -0.145
O -0.913 0.509 -0.118
H 0.832 -0.001 1.683
H -0.396 -1.392 -0.731
H 2.121 1.528 0.849
H -2.913 -0.014 -0.276
C 0.891 -0.692 0.834
SMILES: C=NCCOC

35
C10H18N4O2S
C 0.824 0.928 -2.681
C -1.331 -0.033 -2.010
H 0.836 1.406 0.855
C 2.153 0.784 -2.740
H 1.040 -1.128 -0.832
O 1.757 -0.347 1.522
H 1.209 -1.511 3.036
N 0.058 0.274 3.013
C 0.720 -0.825 2.331
C 1.381 0.542 0.467
H -1.395 0.675 4.441
C -0.778 -0.604 0.173
H 0.298 1.425 -3.487
H -0.657 -1.581 -3.482
C -1.326 -0.738 -3.330
H -0.550 -0.860 4.710
N -1.599 -1.015 -0.946
H 2.688 1.192 -3.583
H 1.560 0.468 4.510
C 1.044 1.066 3.745
N -2.126 -0.332 -4.231
H 1.788 1.471 3.068
O -2.006 -1.105 -5.390
H 0.529 1.887 4.239
H -2.652 -0.706 -5.976
H 2.318 0.875 0.033
N -0.012 0.529 -1.644
C -0.964 -0.190 3.941
H -2.583 -1.035 -0.718
H -1.749 -0.718 3.410
H 2.723 0.275 -1.979
H -1.173 0.270 0.703
S -0.460 -1.887 1.399
C 0.512 -0.220 -0.518
H -2.076 0.767 -2.049
SMILES: C=CN1[C@@H](/C=N/O)N[C@H]2S[C@H](N(C)C)OC[C@@H]21

35
C10H18N4O2S
H -2.105 0.713 0.478
N 0.347 -3.114 1.903
C -0.606 -4.000 1.245
H 1.328 -0.714 -1.579
S -1.099 -0.922 1.793
C -0.026 2.076 -2.348
C -1.056 0.487 0.673
H 2.335 -3.092 2.556
C -0.195 2.552 0.095
H 0.691 3.163 0.259
H 0.435 1.447 1.687
N -0.440 1.693 1.240
C -0.357 0.276 -0.677
C 0.900 -0.578 -0.588
O -0.076 5.055 -0.905
C 0.435 -1.817 1.333
C 1.653 -3.748 2.018
H 1.545 -4.669 2.588
O 0.631 -1.862 -0.062
H -0.221 5.962 -1.182
C -1.387 3.453 -0.107
N 0.001 1.633 -1.041
H 2.088 -3.991 1.042
H -0.116 1.785 -4.415
H 1.644 -0.063 0.033
H -1.049 -0.160 -1.400
H -0.746 -4.878 1.872
H -1.562 -3.496 1.131
H -0.257 -4.320 0.258
H 0.079 3.149 -2.437
H 1.285 -1.298 1.788
C -0.133 1.313 -3.446
N -1.378 4.643 -0.563
H -2.368 3.085 0.168
H -0.221 0.238 -3.408
SMILES: C=CN1[C@@H](/C=N\O)N[C@@H]2S[C@@H](N(C)C)OC[C@@H]21

35
C10H18N4O2S
H 3.391 4.155 1.497
C 0.280 -0.818 1.200
H -2.584 2.425 2.616
C -1.745 -0.593 -2.765
C 1.568 2.181 2.743
H 0.990 -2.365 -2.021
C -0.898 -1.264 0.334
C 1.106 1.406 1.539
H 0.519 -1.600 1.925
S 1.054 -0.057 -1.359
C 1.526 -0.543 0.350
H 2.175 -1.413 0.282
N 0.064 0.462 1.878
C 0.227 -1.629 -1.774
H -2.511 -1.059 -2.133
N -0.577 -1.443 -2.938
N 2.391 3.152 2.712
H 2.862 1.032 0.533
H -1.368 -0.390 -0.117
C -0.952 -2.715 -3.539
C -1.201 0.921 2.175
H -1.430 -2.523 -4.498
H -0.062 -3.316 -3.713
C -1.572 2.202 2.320
H -1.647 -3.285 -2.910
H -1.924 0.133 2.345
O 2.811 3.398 1.389
H 0.760 2.111 0.767
H -1.454 0.360 -2.331
H -2.182 -0.406 -3.745
H -1.643 -1.796 0.922
H -0.895 3.030 2.171
O -0.449 -2.187 -0.644
N 2.169 0.526 1.067
H 1.200 1.906 3.723
SMILES: C=CN1[C@@H](/C=N\O)N[C@@H]2S[C@H](N(C)C)OC[C@@H]21